**Computed electron affinities of radicals (gas phase, 298.15 K, machine-learned potential, ±0.6 kcal/mol)**

| radical | anion | electron affinity (kcal/mol) |
| --- | --- | --- |
| [CH2]C(=O)c1ccc2cc(C#N)oc2c1 | [CH2-]C(=O)c1ccc2cc(C#N)oc2c1 | 57.3 |